Conformers (calculated, gas phase, atoms numbered as in the SMILES, hydrogens last, from a machine-learned potential, ±0.4 kJ/mol)

C=C[C@H](S/C=C\CO)c1ccc(C#N)cc1:

| conformer | shape | energy above the lowest (kJ/mol) |
| --- | --- | --- |
| 1 | C1-C2-C3-S4 -114°; C2-C3-S4-C5 62°; C3-S4-C5-C6 152°; C5-C6-C7-O8 -134°; C6-C7-O8-H25 61° | 0.0 |
| 2 | C1-C2-C3-S4 -110°; C2-C3-S4-C5 -179°; C3-S4-C5-C6 119°; C5-C6-C7-O8 -121°; C6-C7-O8-H25 60° | 0.0 |
| 3 | C1-C2-C3-S4 -115°; C2-C3-S4-C5 62°; C3-S4-C5-C6 -155°; C5-C6-C7-O8 133°; C6-C7-O8-H25 -60° | 1.7 |
| 4 | C1-C2-C3-S4 -118°; C2-C3-S4-C5 -67°; C3-S4-C5-C6 -107°; C5-C6-C7-O8 124°; C6-C7-O8-H25 -67° | 3.5 |

C=C[C@H](S/C=C/CO)c1ccccc1:

| conformer | shape | energy above the lowest (kJ/mol) |
| --- | --- | --- |
| 1 | C1-C2-C3-S4 -107°; C2-C3-S4-C5 -169°; C3-S4-C5-C6 114°; C5-C6-C7-O8 113°; C6-C7-O8-H23 -49° | 0.0 |
| 2 | C1-C2-C3-S4 -115°; C2-C3-S4-C5 60°; C3-S4-C5-C6 -151°; C5-C6-C7-O8 -11°; C6-C7-O8-H23 -62° | 3.7 |
| 3 | C1-C2-C3-S4 -120°; C2-C3-S4-C5 -83°; C3-S4-C5-C6 -114°; C5-C6-C7-O8 -115°; C6-C7-O8-H23 50° | 4.3 |
| 4 | C1-C2-C3-S4 -109°; C2-C3-S4-C5 -172°; C3-S4-C5-C6 -138°; C5-C6-C7-O8 -8°; C6-C7-O8-H23 -59° | 4.4 |
| 5 | C1-C2-C3-S4 -112°; C2-C3-S4-C5 62°; C3-S4-C5-C6 143°; C5-C6-C7-O8 118°; C6-C7-O8-H23 64° | 5.6 |

C=C[C@H](S/C=C\CO)c1ccccc1:

| conformer | shape | energy above the lowest (kJ/mol) |
| --- | --- | --- |
| 1 | C1-C2-C3-S4 -111°; C2-C3-S4-C5 178°; C3-S4-C5-C6 112°; C5-C6-C7-O8 -122°; C6-C7-O8-H23 67° | 0.0 |
| 2 | C1-C2-C3-S4 -8°; C2-C3-S4-C5 -71°; C3-S4-C5-C6 -108°; C5-C6-C7-O8 122°; C6-C7-O8-H23 -68° | 0.0 |
| 3 | C1-C2-C3-S4 2°; C2-C3-S4-C5 173°; C3-S4-C5-C6 108°; C5-C6-C7-O8 -123°; C6-C7-O8-H23 69° | 0.2 |
| 4 | C1-C2-C3-S4 -113°; C2-C3-S4-C5 62°; C3-S4-C5-C6 155°; C5-C6-C7-O8 -134°; C6-C7-O8-H23 60° | 2.7 |
| 5 | C1-C2-C3-S4 -115°; C2-C3-S4-C5 61°; C3-S4-C5-C6 -156°; C5-C6-C7-O8 130°; C6-C7-O8-H23 -58° | 4.2 |

C=C[C@H](S/C=C\COC)C(N)=O:

| conformer | shape | energy above the lowest (kJ/mol) |
| --- | --- | --- |
| 1 | C1-C2-C3-S4 -16°; C2-C3-S4-C5 -66°; C3-S4-C5-C6 -138°; C5-C6-C7-O8 75°; C6-C7-O8-C9 -174°; hydrogen bond N11-H···O8 2.08 Å | 0.0 |
| 2 | C1-C2-C3-S4 -107°; C2-C3-S4-C5 -171°; C3-S4-C5-C6 -63°; C5-C6-C7-O8 100°; C6-C7-O8-C9 179°; hydrogen bond N11-H···O8 1.99 Å | 1.8 |
| 3 | C1-C2-C3-S4 -111°; C2-C3-S4-C5 -66°; C3-S4-C5-C6 154°; C5-C6-C7-O8 -148°; C6-C7-O8-C9 -179° | 6.3 |
| 4 | C1-C2-C3-S4 -111°; C2-C3-S4-C5 -77°; C3-S4-C5-C6 -162°; C5-C6-C7-O8 143°; C6-C7-O8-C9 177° | 7.1 |

C=C[C@H](S/C=C/COC)C1CCC1:

| conformer | shape | energy above the lowest (kJ/mol) |
| --- | --- | --- |
| 1 | C1-C2-C3-S4 -117°; C2-C3-S4-C5 62°; C3-S4-C5-C6 147°; C5-C6-C7-O8 127°; C6-C7-O8-C9 176° | 0.0 |
| 2 | C1-C2-C3-S4 -115°; C2-C3-S4-C5 64°; C3-S4-C5-C6 150°; C5-C6-C7-O8 -8°; C6-C7-O8-C9 -82° | 1.8 |
| 3 | C1-C2-C3-S4 -7°; C2-C3-S4-C5 -71°; C3-S4-C5-C6 -142°; C5-C6-C7-O8 -121°; C6-C7-O8-C9 69° | 3.4 |
| 4 | C1-C2-C3-S4 -117°; C2-C3-S4-C5 65°; C3-S4-C5-C6 164°; C5-C6-C7-O8 -115°; C6-C7-O8-C9 69° | 3.6 |
| 5 | C1-C2-C3-S4 -119°; C2-C3-S4-C5 -74°; C3-S4-C5-C6 -139°; C5-C6-C7-O8 -122°; C6-C7-O8-C9 69° | 4.1 |

C=C[C@H](S/C=C\COC)C1CCC1:

| conformer | shape | energy above the lowest (kJ/mol) |
| --- | --- | --- |
| 1 | C1-C2-C3-S4 -118°; C2-C3-S4-C5 63°; C3-S4-C5-C6 155°; C5-C6-C7-O8 -149°; C6-C7-O8-C9 180° | 0.0 |
| 2 | C1-C2-C3-S4 -118°; C2-C3-S4-C5 64°; C3-S4-C5-C6 172°; C5-C6-C7-O8 113°; C6-C7-O8-C9 -70° | 0.4 |
| 3 | C1-C2-C3-S4 -116°; C2-C3-S4-C5 67°; C3-S4-C5-C6 153°; C5-C6-C7-O8 -127°; C6-C7-O8-C9 71° | 2.9 |
| 4 | C1-C2-C3-S4 -116°; C2-C3-S4-C5 65°; C3-S4-C5-C6 153°; C5-C6-C7-O8 -148°; C6-C7-O8-C9 -179° | 3.7 |
| 5 | C1-C2-C3-S4 -117°; C2-C3-S4-C5 64°; C3-S4-C5-C6 -163°; C5-C6-C7-O8 124°; C6-C7-O8-C9 -71° | 4.0 |